Calculated bond dissociation enthalpies (gas phase, 298.15 K, from a machine-learned potential, ±0.02 eV):

CC(=O)OCC(O)C#N:

bond	radicals formed	bond dissociation enthalpy (eV)
C-C	[CH2]OC(C)=O + N#C[CH]O	3.390
C-H	CC(=O)OC[C](O)C#N + hydrogen atom ([H])	3.646
C-O	CC(=O)OC[CH]C#N + hydroxyl radical ([OH])	3.773
C-O	CC([O])=O + [CH2]C(O)C#N	3.935
C-C	methyl radical ([CH3]) + N#CC(O)CO[C]=O	4.217
C-H	[CH2]C(=O)OCC(O)C#N + hydrogen atom ([H])	4.286
C-H	CC(=O)O[CH]C(O)C#N + hydrogen atom ([H])	4.378
C-O	acetyl radical (C[C]=O) + N#CC(O)C[O]	4.386
C-C	CC(=O)OC[CH]O + [C]#N	4.723
O-H	CC(=O)OCC([O])C#N + hydrogen atom ([H])	4.759

CC(=O)OCC(O)O:

bond	radicals formed	bond dissociation enthalpy (eV)
C-O	CC([O])=O + [CH2]C(O)O	3.915
C-C	[CH2]OC(C)=O + O[CH]O	3.954
C-H	CC(=O)OC[C](O)O + hydrogen atom ([H])	4.044
C-O	CC(=O)OC[CH]O + hydroxyl radical ([OH])	4.144
C-C	methyl radical ([CH3]) + O=[C]OCC(O)O	4.158
C-H	[CH2]C(=O)OCC(O)O + hydrogen atom ([H])	4.278
C-O	acetyl radical (C[C]=O) + [O]CC(O)O	4.350
C-H	CC(=O)O[CH]C(O)O + hydrogen atom ([H])	4.377
O-H	CC(=O)OCC([O])O + hydrogen atom ([H])	4.675